Electron affinities of radicals, computed (gas phase, 298.15 K, machine-learned potential, ±2 kJ/mol):

radical: anion, electron affinity (kJ/mol)
[O]CCCOC(=S)CF: [O-]CCCOC(=S)CF, 217
[O]CCOC(=S)CBr: [O-]CCOC(=S)CBr, 259